Bonds broken and formed, calculated (gas phase, 298.15 K, bond dissociation enthalpies in kJ/mol, ±3 kJ/mol)

O=[N+]([O-])CNS(=O)(=O)c1cccc(F)c1 + C (methane) → CNS(=O)(=O)c1cccc(F)c1 + C[N+](=O)[O-] (nitromethane); broken N-C in O=[N+]([O-])CNS(=O)(=O)c1cccc(F)c1 379, C-H in C (methane) 438; formed N-C in CNS(=O)(=O)c1cccc(F)c1 372, C-H in C[N+](=O)[O-] (nitromethane) 423; ΔH 817 - 795 = 22 kJ/mol